Calculated conformers (isolated molecules, atoms numbered as in the SMILES, hydrogens last, machine-learned potential, ±0.1 kcal/mol)

**O=CN(C(=O)c1ccon1)[C@H]1CCCCS1**

conformer: shape, relative energy (kcal/mol)
1: O1-C2-N3-C4 -177°; C2-N3-C4-O5 161°; N3-C4-C6-C7 157°; C2-N3-C11-C12 135°; N3 on C11 equatorial, 0.00
2: O1-C2-N3-C4 176°; C2-N3-C4-O5 -163°; N3-C4-C6-C7 -161°; C2-N3-C11-C12 108°; N3 on C11 equatorial, 0.57
3: O1-C2-N3-C4 -180°; C2-N3-C4-O5 165°; N3-C4-C6-C7 157°; C2-N3-C11-C12 -56°; N3 on C11 equatorial, 0.88
4: O1-C2-N3-C4 176°; C2-N3-C4-O5 -161°; N3-C4-C6-C7 -153°; C2-N3-C11-C12 -66°, 1.54
5: O1-C2-N3-C4 177°; C2-N3-C4-O5 -16°; N3-C4-C6-C7 158°; C2-N3-C11-C12 -66°, 2.35

**CC(C)c1cscc1CN**

1: C1-C2-C4-C5 79°; C7-C8-C9-N10 -113°; C8-C9-N10-H22 179°, 0.00
2: C1-C2-C4-C5 95°; C7-C8-C9-N10 -14°; C8-C9-N10-H22 -67°, 0.22
3: C1-C2-C4-C5 126°; C7-C8-C9-N10 -87°; C8-C9-N10-H22 -56°, 1.62
4: C1-C2-C4-C5 -70°; C7-C8-C9-N10 -97°; C8-C9-N10-H22 -171°, 1.71
5: C1-C2-C4-C5 -110°; C7-C8-C9-N10 -74°; C8-C9-N10-H22 -174°, 2.55